# Conformers of C1C[C@@H]2CSCC[C@@H]2OCS1 (computed, isolated molecules, atoms numbered as in the SMILES, hydrogens last, ±0.1 kcal/mol)

conformer	shape	ΔE (kcal/mol)
1	C2 on C3 equatorial; O9 on C8 axial	0.00
2	C2 on C3 equatorial; O9 on C8 axial	1.12
3	differs in other angles	4.54
4	differs in other angles	5.94
5	differs in other angles	7.23